**Heats of reaction (calculated, gas phase, 298.15 K, ±3 kJ/mol)**

reaction: type | heat of reaction (kJ/mol)
- CC(N)C(F)(F)F + N#CCOC=O = N#CCOC(=O)C(N)C(F)(F)F + methane (C): reverse of the exchange of groups with methane | -11.4
- hydrogen cyanide (C#N) + CCOC(=O)C(N)C(N)=O = N#CCOC(=O)C(N)C(N)=O + methane (C): reverse of the exchange of groups with methane | -9.3
- N#CC(Cl)OC(=O)C(N)C1CC1 + hydrogen chloride (Cl) = N#CCOC(=O)C(N)C1CC1 + chlorine (ClCl): reverse of the chlorination of a saturated carbon | 99.6
- N#CCOC(=O)C(N)C(O)O = N#CCOC(=O)C(N)C=O + water (O): reverse of the hydration of the carbonyl group | 49.5
- N#CCOC(=O)C(N)(Cl)Cl + hydrogen chloride (Cl) = N#CCOC(=O)C(N)Cl + chlorine (ClCl): reverse of the chlorination of a saturated carbon | 97.1
- N#CC(Cl)OC(=O)C(N)F + hydrogen chloride (Cl) = N#CCOC(=O)C(N)F + chlorine (ClCl): reverse of the chlorination of a saturated carbon | 98.2
- acetonitrile (CC#N) + COC(=O)C(N)N = N#CCOC(=O)C(N)N + methane (C): reverse of the exchange of groups with methane | 11.4
- N#CC(Cl)OC(=O)C(N)S + hydrogen chloride (Cl) = N#CCOC(=O)C(N)S + chlorine (ClCl): reverse of the chlorination of a saturated carbon | 96.2
- N#CCOC(=O)C(N)(Cl)c1ccccc1 + hydrogen chloride (Cl) = N#CCOC(=O)C(N)c1ccccc1 + chlorine (ClCl): reverse of the chlorination of a saturated carbon | 127.6
- NC(=O)C(N)C(=O)O + hydroxymethylcyclopropane (OCC1CC1) = NC(=O)C(N)C(=O)OCC1CC1 + water (O): reverse of the hydrolysis of the C(=O)-O bond | -2.1
- NC(=O)C(N)C(=O)OCC(=O)O + water (O) = NC(=O)C(N)C(=O)OCC=O + hydrogen peroxide (OO): reverse of the oxidation of the C(=O)-H group with hydrogen peroxide | 376.2
- NC(=O)C(N)C(=O)OCC(Cl)c1ccccc1 + hydrogen chloride (Cl) = NC(=O)C(N)C(=O)OCCc1ccccc1 + chlorine (ClCl): reverse of the chlorination of a saturated carbon | 118.9